Bond dissociation enthalpy by substituent, calculated (isolated molecules, 298.15 K, machine-learned potential, ±3 kJ/mol)

| substituent | molecule | product | bond dissociation enthalpy (kJ/mol) |
| --- | --- | --- | --- |
| tert-butyl | CC(C)(C)c1cc2ccc(S(C)(=O)=O)cc2o1 | CC(C)(C)c1[c]c2ccc(S(C)(=O)=O)cc2o1 + [H] | 503.0 |
| isopropyl | CC(C)c1cc2ccc(S(C)(=O)=O)cc2o1 | CC(C)c1[c]c2ccc(S(C)(=O)=O)cc2o1 + [H] | 503.5 |
| ethyl | CCc1cc2ccc(S(C)(=O)=O)cc2o1 | CCc1[c]c2ccc(S(C)(=O)=O)cc2o1 + [H] | 503.9 |
| cyclopropyl | CS(=O)(=O)c1ccc2cc(C3CC3)oc2c1 | CS(=O)(=O)c1ccc2[c]c(C3CC3)oc2c1 + [H] | 505.1 |
| dimethylamino | CN(C)c1cc2ccc(S(C)(=O)=O)cc2o1 | CN(C)c1[c]c2ccc(S(C)(=O)=O)cc2o1 + [H] | 505.8 |
| amino | CS(=O)(=O)c1ccc2cc(N)oc2c1 | CS(=O)(=O)c1ccc2[c]c(N)oc2c1 + [H] | 507.7 |
| methoxycarbonyl | COC(=O)c1cc2ccc(S(C)(=O)=O)cc2o1 | COC(=O)c1[c]c2ccc(S(C)(=O)=O)cc2o1 + [H] | 508.4 |
| methylsulfonyl | CS(=O)(=O)c1ccc2cc(S(C)(=O)=O)oc2c1 | CS(=O)(=O)c1ccc2[c]c(S(C)(=O)=O)oc2c1 + [H] | 511.5 |